Reaction thermochemistry (computed, gas phase, 298.15 K, machine-learned potential, ±0.8 kcal/mol):

reaction	heat of reaction (kcal/mol)	ΔG (kcal/mol)	log10 K
CC(=O)Nc1ccc(C)c(C(C)=O)c1 + ClCl = CC(=O)Nc1cc(Cl)c(C)c(C(C)=O)c1 + Cl	-28.0	-28.0	20.5
CC(=O)Nc1ccc(C)c(C(C)=O)c1 + CO = COC(C)(O)c1cc(NC(C)=O)ccc1C	-6.9	6.4	-4.7
CC(=O)Nc1ccc(C)c(C(C)=O)c1 + O = CC(=O)Nc1ccc(C)c(C(C)(O)O)c1	-2.1	9.6	-7.0
CC(=O)Nc1ccc(C)c(C(C)=O)c1 + [H][H] = CC(=O)Nc1ccc(C)c(C(C)O)c1	-12.6	-4.1	3.0
CC(=O)Nc1ccc(C)c(C(C)=O)c1 + ClCl = CC(=O)Nc1cc(C(C)=O)c(C)cc1Cl + Cl	-30.6	-29.9	22.0
CC(=O)Nc1ccc(C)c(C(C)=O)c1 + C = CC + CC(=O)Nc1ccc(C)c(C=O)c1	7.8	6.7	-4.9
CC(=O)Nc1ccc(C)c(C(C)=O)c1 + O = CC(=O)O + CC(=O)c1cc(N)ccc1C	2.2	0.8	-0.6
CC(=O)Nc1ccc(C)c(C(C)=O)c1 + O[N+](=O)[O-] = CC(=O)Nc1cc(C(C)=O)c(C)cc1[N+](=O)[O-] + O	-30.0	-28.3	20.7
NC(=O)c1ccc2cc(C3CC3)oc2c1 + ClCl = NC(=O)c1ccc2cc(C3CC3)oc2c1Cl + Cl	-25.3	-24.7	18.1
NC(=O)c1ccc2cc(C3CC3)oc2c1 + ClCl = NC(=O)c1ccc2cc(C3CC3Cl)oc2c1 + Cl	-27.6	-26.9	19.7
NC(=O)c1ccc2cc(C3CC3)oc2c1 + O[N+](=O)[O-] = NC(=O)c1cc([N+](=O)[O-])c2cc(C3CC3)oc2c1 + O	-30.8	-29.4	21.5
NC(=O)c1ccc2cc(C3CC3)oc2c1 + O[N+](=O)[O-] = NC(=O)c1ccc2c([N+](=O)[O-])c(C3CC3)oc2c1 + O	-28.6	-27.1	19.9
NC(=O)c1ccc2cc(C3CC3)oc2c1 + ClCl = NC(=O)c1cc2oc(C3CC3)cc2cc1Cl + Cl	-26.2	-25.6	18.8
NC(=O)c1ccc2cc(C3CC3)oc2c1 + O = N + O=C(O)c1ccc2cc(C3CC3)oc2c1	0.5	0.6	-0.5
NC(=O)c1ccc2cc(C3CC3)oc2c1 + [H][H] = CCCc1cc2ccc(C(N)=O)cc2o1	-35.7	-27.9	20.4
NC(=O)c1ccc2cc(C3CC3)oc2c1 + C = Cc1ccc2cc(C3CC3)oc2c1 + NC=O	9.9	6.6	-4.8
NCCC=NCS + C = CC=NCS + CCN	3.7	1.2	-0.9
NCCC=NCS + [H][H] = NCCCNCS	-20.8	-11.5	8.4
NCCC=NCS + C = CCC=NCS + CN	5.6	3.2	-2.4
NCCC=NCS + ClCl = NCC(Cl)C=NCS + Cl	-28.6	-28.2	20.7
NCCC=NCS + ClCl = NC(Cl)CC=NCS + Cl	-34.1	-33.7	24.7
COCNS(=O)(=O)c1cccc(SC)c1 + OO = COCNS(=O)(=O)c1cccc(S(C)=O)c1 + O	-49.8	-48.4	35.5
COCNS(=O)(=O)c1cccc(SC)c1 + ClCl = COCNS(=O)(=O)c1cccc(SC)c1Cl + Cl	-25.4	-24.2	17.8
COCNS(=O)(=O)c1cccc(SC)c1 + O[N+](=O)[O-] = COCNS(=O)(=O)c1cc(SC)cc([N+](=O)[O-])c1 + O	-28.2	-26.4	19.4
COCNS(=O)(=O)c1cccc(SC)c1 + O[N+](=O)[O-] = COCNS(=O)(=O)c1ccc([N+](=O)[O-])c(SC)c1 + O	-23.5	-22.1	16.2
COCNS(=O)(=O)c1cccc(SC)c1 + ClCl = COCNS(=O)(=O)c1cc(SC)ccc1Cl + Cl	-27.7	-26.4	19.3
COCNS(=O)(=O)c1cccc(SC)c1 + ClCl = COCNS(=O)(=O)c1cccc(SCCl)c1 + Cl	-26.6	-25.6	18.8
COCNS(=O)(=O)c1cccc(SC)c1 + ClCl = COC(Cl)NS(=O)(=O)c1cccc(SC)c1 + Cl	-31.8	-30.7	22.5
Cc1nc2ccc(C(=O)O)cc2[nH]1 + ClCl = O=C(O)c1ccc2nc(CCl)[nH]c2c1 + Cl	-25.6	-24.6	18.0
Cc1nc2ccc(C(=O)O)cc2[nH]1 + CN = CNC(=O)c1ccc2nc(C)[nH]c2c1 + O	-5.5	-4.8	3.5
Cc1nc2ccc(C(=O)O)cc2[nH]1 + ClCl = Cc1nc2cc(Cl)c(C(=O)O)cc2[nH]1 + Cl	-22.7	-22.2	16.2
Cc1nc2ccc(C(=O)O)cc2[nH]1 = Cc1nc2ccccc2[nH]1 + O=C=O	-2.8	-13.5	9.9
Cc1nc2ccc(C(=O)O)cc2[nH]1 + C = Cc1ccc2nc(C)[nH]c2c1 + O=CO	11.6	8.9	-6.5
Cc1nc2ccc(C(=O)O)cc2[nH]1 + O[N+](=O)[O-] = Cc1nc2ccc(C(=O)O)c([N+](=O)[O-])c2[nH]1 + O	-24.5	-22.6	16.6
Cc1nc2ccc(C(=O)O)cc2[nH]1 + ClCl = Cc1nc2c(Cl)cc(C(=O)O)cc2[nH]1 + Cl	-27.8	-27.3	20.0
Cc1nc2ccc(C(=O)O)cc2[nH]1 + CO = COC(=O)c1ccc2nc(C)[nH]c2c1 + O	-4.8	-3.6	2.6